# Computed reaction enthalpies from bond strengths (isolated molecules, 298.15 K, bond dissociation enthalpies in kJ/mol, ±2 kJ/mol)

BrCSCCc1ccccc1 + hydrogen sulfide (S) -> thiophenol (Sc1ccccc1) + CCSCBr
Broken: C-C in BrCSCCc1ccccc1 430, S-H in hydrogen sulfide (S) 380
Formed: C-S in thiophenol (Sc1ccccc1) 366, C-H in CCSCBr 420
ΔH = 810 - 786 = 24 kJ/mol

C#CCCSCBr + ammonia (N) -> NCCSCBr + acetylene (C#C)
Broken: C-C in C#CCCSCBr 515, N-H in ammonia (N) 449
Formed: C-N in NCCSCBr 356, C-H in acetylene (C#C) 557
ΔH = 964 - 913 = 51 kJ/mol

C#CCCSCC#CC + ammonia (N) -> aminoacetylene (C#CN) + CC#CCSCC
Broken: C-C in C#CCCSCC#CC 518, N-H in ammonia (N) 449
Formed: C-N in aminoacetylene (C#CN) 505, C-H in CC#CCSCC 420
ΔH = 967 - 925 = 42 kJ/mol

C#CCCSCOC(F)(F)F + hydrogen ([H][H]) -> FC(F)(F)OCS + ethylacetylene (C#CCC)
Broken: S-C in C#CCCSCOC(F)(F)F 315, H-H in hydrogen ([H][H]) 435
Formed: S-H in FC(F)(F)OCS 366, C-H in ethylacetylene (C#CCC) 428
ΔH = 750 - 794 = -44 kJ/mol

C#CCSCBr + chloromethane (CCl) -> propyne (C#CC) + ClCSCBr
Broken: C-C in C#CCSCBr 494, C-Cl in chloromethane (CCl) 350
Formed: C-C in propyne (C#CC) 528, C-Cl in ClCSCBr 323
ΔH = 844 - 851 = -7 kJ/mol

C#CCSCC + chloromethane (CCl) -> propyne (C#CC) + CCSCCl
Broken: C-C in C#CCSCC 487, C-Cl in chloromethane (CCl) 350
Formed: C-C in propyne (C#CC) 528, C-Cl in CCSCCl 318
ΔH = 837 - 846 = -9 kJ/mol